Computed tautomers (isolated molecules, 298.15 K, machine-learned potential, ±0.3 kcal/mol)

tautomer A: tautomer B; ΔH (A to B) (kcal/mol); ΔG (A to B) (kcal/mol)
- C=C(O)OC[SiH3]: CC(=O)OC[SiH3]; -25.8; -26.6